Tautomers (computed, isolated molecules, 298.15 K, ±1.9 kJ/mol):

tautomer A	tautomer B	ΔH (A to B) (kJ/mol)	ΔG (A to B) (kJ/mol)
CC(=O)c1ccc(C(F)(F)F)nc1	C=C(O)c1ccc(C(F)(F)F)nc1	48	50
CNC(=O)NCNC(C)=O	C=C(O)NCN=C(O)NC	178	185
CNC(=O)NCNC(C)=O	C=C(O)NCNC(O)=NC	190	194
CNC(=O)NCNC(C)=O	CNC(=O)NCN=C(C)O	49	54
CNC(=O)NCNC(C)=O	CN=C(O)NCNC(C)=O	73	74
O=C1CCC(F)CC1CO	OCC1=C(O)CCC(F)C1	40	39
O=C1CCC(F)CC1CO	OCC1CC(F)CC=C1O	46	46
CC#CC=CC=C=O	CC#CC=CC#CO	136	133